Heats of reaction (calculated, gas phase, 298.15 K, machine-learned potential, ±0.03 eV):

reaction: heat of reaction (eV) | Gibbs energy of reaction (eV)
C=CC(CCl)NC=COC(F)(F)F + 1,3-butadiene, C=CC=C = C=CC(CCl)NC1CC=CCC1OC(F)(F)F: -1.690 | -1.012
C=CC(CCl)NC=COC(F)(F)F + water, O = OCCC(CCl)NC=COC(F)(F)F: -0.333 | 0.158
C=CC(CCl)NC=COC(F)(F)F + chlorine, ClCl = C=CC(Cl)(CCl)NC=COC(F)(F)F + hydrogen chloride, Cl: -1.385 | -1.331
C=CC(CCl)NC=COC(F)(F)F + methane, C = C=CC(C)NC=COC(F)(F)F + chloromethane, CCl: 0.169 | 0.115
C=CC(CCl)NC=COC(F)(F)F + hydrogen bromide, Br = FC(F)(F)OC=CNC(CCl)CCBr: -0.687 | -0.201
C=CC(CCl)NC=COC(F)(F)F + hydrogen bromide, Br = C=CC(CCl)NCC(Br)OC(F)(F)F: -0.549 | -0.056
C=CC(CCl)NC=COC(F)(F)F + bromine, BrBr = C=CC(CCl)NC(Br)C(Br)OC(F)(F)F: -1.094 | -0.546
C=CC(CCl)NC=COC(F)(F)F + 1,3-butadiene, C=CC=C = FC(F)(F)OC=CNC(CCl)C1CC=CCC1: -1.666 | -1.009
O=C(NCC1CC1)NCC(F)(F)F + methane, C = methylcyclopropane, CC1CC1 + CNC(=O)NCC(F)(F)F: 0.226 | 0.104
O=C(NCC1CC1)NCC(F)(F)F + water, O = aminomethylcyclopropane, NCC1CC1 + O=C(O)NCC(F)(F)F: 0.192 | 0.111
O=C(NCC1CC1)NCC(F)(F)F + water, O = NCC(F)(F)F + O=C(O)NCC1CC1: 0.047 | -0.031
O=C(NCC1CC1)NCC(F)(F)F + methane, C = CC(F)(F)F + CNC(=O)NCC1CC1: 0.062 | -0.033
O=C(NCC1CC1)NCC(F)(F)F + hydrogen, [H][H] = CCCCNC(=O)NCC(F)(F)F: -1.555 | -1.245
O=C(NCC1CC1)NCC(F)(F)F + hydrogen, [H][H] = CC(C)CNC(=O)NCC(F)(F)F: -1.645 | -1.300
O=C(NCC1CC1)NCC(F)(F)F + chlorine, ClCl = O=C(NCC(F)(F)F)NC(Cl)C1CC1 + hydrogen chloride, Cl: -1.384 | -1.340
O=C(NCC1CC1)NCC(F)(F)F + chlorine, ClCl = O=C(NCC1CC1)NC(Cl)C(F)(F)F + hydrogen chloride, Cl: -1.183 | -1.151
Nc1c[nH]c(F)n1 + nitric acid, O[N+](=O)[O-] = Nc1nc(F)[nH]c1[N+](=O)[O-] + water, O: -1.525 | -1.451
Nc1c[nH]c(F)n1 + chlorine, ClCl = Nc1nc(F)[nH]c1Cl + hydrogen chloride, Cl: -1.127 | -1.115